Bonds broken and formed (calculated, gas phase, 298.15 K, bond dissociation enthalpies in kcal/mol, from a machine-learned potential, ±0.5 kcal/mol):

CC(=O)Oc1ncccn1 + bromine, BrBr -> CC(=O)OBr + Brc1ncccn1; broken O-C in CC(=O)Oc1ncccn1 101.0, Br-Br in bromine, BrBr 46.0; formed O-Br in CC(=O)OBr 42.5, C-Br in Brc1ncccn1 77.6; ΔH 147.0 - 120.1 = 26.9 kcal/mol